Distorted molecules: calculated positions (Å) and forces (eV/Å, ±0.009); atoms in the order of the SMILES, hydrogens last

# CN(C)/C(O)=C\C(=O)C[Si](C)(C)C

Energy above the relaxed shape: 0.454 eV

atom x y z Fx Fy Fz
C1 0.143 2.379 0.801 -0.613 -0.570 -1.052
N2 -0.383 2.735 -0.565 3.639 5.561 6.038
C3 0.160 4.099 -0.927 -0.699 -0.878 -0.590
C4 -0.785 1.907 -1.420 -1.678 -3.274 -3.430
O5 -1.682 2.415 -2.312 -0.246 -0.057 -0.532
C6 -0.491 0.585 -1.522 -0.005 -0.596 -0.161
C7 0.729 -0.047 -1.039 -0.231 0.130 -0.125
O8 1.708 0.580 -0.642 0.122 0.035 0.073
C9 0.742 -1.550 -1.039 0.004 -0.026 -0.022
Si10 0.166 -2.253 0.618 -0.015 0.012 -0.033
C11 1.219 -1.541 1.981 0.011 0.017 -0.002
C12 0.359 -4.110 0.555 0.012 -0.010 -0.005
C13 -1.630 -1.819 0.895 0.002 -0.022 0.036
H14 1.215 2.189 0.794 -0.070 0.030 -0.171
H15 -0.369 1.463 1.091 0.080 -0.043 0.125
H16 -0.096 3.161 1.522 -0.155 0.126 -0.364
H17 -0.166 4.878 -0.237 -0.148 -0.321 0.096
H18 1.253 4.085 -0.947 -0.114 -0.237 0.081
H19 -0.200 4.332 -1.924 0.092 0.169 -0.037
H20 -2.132 3.153 -1.889 0.005 -0.022 -0.008
H21 -1.170 -0.007 -2.119 0.002 -0.028 0.067
H22 0.099 -1.953 -1.825 0.008 0.006 0.016
H23 1.765 -1.888 -1.207 0.013 -0.006 -0.003
H24 0.905 -1.917 2.955 -0.008 -0.011 0.021
H25 2.269 -1.802 1.838 0.001 0.000 0.000
H26 1.158 -0.453 1.997 0.001 -0.004 -0.003
H27 0.035 -4.568 1.491 0.003 0.001 -0.001
H28 -0.236 -4.542 -0.251 -0.001 0.005 0.003
H29 1.400 -4.390 0.388 -0.011 0.001 0.006
H30 -1.787 -0.740 0.882 0.002 0.011 -0.007
H31 -1.975 -2.199 1.859 0.001 -0.002 -0.010
H32 -2.263 -2.253 0.119 -0.005 0.004 -0.008

# O=[N+]([O-])CC#CF

Energy above the relaxed shape: 0.083 eV

atom x y z Fx Fy Fz
O1 -0.765 -1.394 -1.526 0.173 -0.363 -1.954
N2 -0.938 -1.032 -0.405 0.354 0.802 1.340
O3 -1.253 -1.725 0.528 -0.545 -0.886 0.967
C4 -0.652 0.392 -0.063 -0.145 1.045 0.321
C5 0.760 0.573 0.253 -1.428 -0.306 -0.416
C6 1.912 0.721 0.479 1.427 0.111 0.509
F7 3.136 0.857 0.816 -0.100 0.031 -0.145
H8 -1.276 0.687 0.801 0.272 -0.437 -0.515
H9 -0.930 0.984 -0.928 -0.007 0.004 -0.110

# C#C/C(C)=C\F

Energy above the relaxed shape: 2.058 eV

atom x y z Fx Fy Fz
C1 0.097 -1.287 2.136 -0.857 4.427 -6.942
C2 -0.052 -0.580 1.027 2.099 -9.796 15.366
C3 -0.161 0.075 -0.019 -1.626 6.161 -9.655
C4 0.994 0.203 -1.061 -0.099 0.198 3.731
C5 -1.328 0.717 -0.344 -0.440 1.203 -1.293
F6 -2.441 0.792 0.494 1.968 -0.266 -1.467
H7 0.134 -1.922 2.970 0.038 -0.332 0.517
H8 1.833 0.693 -0.605 0.261 0.720 0.961
H9 0.820 0.832 -1.848 -1.051 0.836 -2.400
H10 1.472 -0.705 -1.209 0.066 -2.040 -1.183
H11 -1.403 1.293 -1.363 -0.358 -1.111 2.364